# Vibrations, calculated (gas phase, harmonic)

## OC[C@]12CCCC[C@H]1CCNC2, C10H19NO

Harmonic vibrations (cm^-1): 91, 135, 168, 196, 209, 261, 283, 321, 339, 356, 395, 415, 427, 460, 488, 532, 602, 617, 714, 803, 816, 843, 857, 884, 913, 921, 936, 958, 989, 1014, 1031, 1050, 1062, 1075, 1086, 1106, 1135, 1152, 1173, 1188, 1202, 1216, 1233, 1248, 1280, 1300, 1304, 1320, 1341, 1355, 1357, 1374, 1381, 1387, 1392, 1398, 1406, 1418, 1431, 1481, 1486, 1492, 1497, 1500, 1505, 1512, 1516, 1521, 2918, 2925, 2986, 3016, 3027, 3028, 3034, 3039, 3045, 3066, 3069, 3080, 3081, 3084, 3092, 3094, 3096, 3541, 3850
Zero-point energy: 180.0 kcal/mol
Entropy at 298.15 K (vibrations below 60 cm^-1 counted as 60): 420.5 J/(mol K)
Rotational constants (GHz): 1.113, 0.987, 0.677

## OC[C@]12CCCC[C@@H]1CCNC2, C10H19NO

Harmonic vibrations (cm^-1): 82, 141, 159, 223, 228, 266, 289, 306, 324, 365, 383, 402, 424, 430, 506, 529, 558, 618, 710, 808, 828, 856, 862, 865, 908, 934, 950, 966, 991, 1012, 1024, 1048, 1059, 1076, 1111, 1119, 1148, 1158, 1170, 1183, 1198, 1219, 1236, 1264, 1274, 1292, 1308, 1322, 1350, 1355, 1361, 1370, 1374, 1383, 1387, 1395, 1401, 1408, 1460, 1478, 1485, 1492, 1496, 1496, 1497, 1514, 1523, 1530, 2951, 2996, 3003, 3011, 3015, 3018, 3024, 3028, 3032, 3055, 3060, 3063, 3068, 3072, 3081, 3084, 3098, 3543, 3850
Zero-point energy: 180.0 kcal/mol
Entropy at 298.15 K (vibrations below 60 cm^-1 counted as 60): 420.5 J/(mol K)
Rotational constants (GHz): 1.426, 0.799, 0.720

## OC[C@]12CCCC[C@H]1N(/C=C/C1CCCCC1)CC2, C17H29NO

Harmonic vibrations (cm^-1): 28, 30, 51, 76, 102, 117, 141, 172, 190, 196, 207, 221, 233, 266, 274, 302, 313, 336, 365, 394, 417, 432, 451, 464, 467, 498, 542, 573, 609, 624, 666, 754, 783, 796, 809, 816, 838, 859, 862, 881, 905, 906, 918, 937, 947, 958, 967, 989, 999, 1008, 1010, 1035, 1052, 1065, 1088, 1090, 1092, 1109, 1120, 1133, 1135, 1146, 1162, 1174, 1195, 1203, 1207, 1219, 1233, 1241, 1252, 1258, 1289, 1290, 1292, 1299, 1307, 1315, 1324, 1329, 1333, 1344, 1356, 1362, 1367, 1373, 1374, 1375, 1380, 1385, 1387, 1388, 1402, 1410, 1418, 1449, 1484, 1486, 1489, 1491, 1492, 1495, 1498, 1507, 1509, 1518, 1520, 1532, 1705, 2961, 2990, 2994, 3003, 3004, 3010, 3014, 3016, 3019, 3029, 3036, 3038, 3040, 3047, 3056, 3067, 3069, 3069, 3069, 3070, 3070, 3077, 3087, 3090, 3098, 3109, 3137, 3152, 3865
Zero-point energy: 276.6 kcal/mol
Entropy at 298.15 K (vibrations below 60 cm^-1 counted as 60): 573.3 J/(mol K)
Rotational constants (GHz): 0.770, 0.164, 0.155

## OC[C@]12CCCC[C@@H]1N(/C=C\C1CCCCC1)CC2, C17H29NO

Harmonic vibrations (cm^-1): 17, 45, 48, 84, 102, 116, 131, 151, 171, 182, 236, 243, 259, 295, 302, 327, 364, 365, 397, 412, 438, 463, 478, 492, 536, 548, 566, 569, 624, 645, 717, 755, 766, 780, 799, 815, 825, 856, 861, 871, 908, 914, 928, 937, 948, 953, 956, 968, 971, 987, 1009, 1050, 1059, 1079, 1081, 1084, 1096, 1116, 1118, 1123, 1132, 1146, 1163, 1170, 1188, 1193, 1204, 1210, 1225, 1243, 1256, 1262, 1271, 1281, 1296, 1301, 1310, 1311, 1322, 1331, 1340, 1356, 1360, 1361, 1366, 1368, 1376, 1380, 1382, 1385, 1388, 1390, 1405, 1421, 1450, 1472, 1489, 1489, 1492, 1493, 1496, 1500, 1501, 1507, 1512, 1520, 1527, 1532, 1707, 2877, 3016, 3019, 3020, 3022, 3025, 3026, 3029, 3034, 3038, 3040, 3044, 3046, 3055, 3065, 3068, 3069, 3071, 3080, 3082, 3087, 3087, 3094, 3095, 3099, 3118, 3124, 3154, 3637
Zero-point energy: 277.2 kcal/mol
Entropy at 298.15 K (vibrations below 60 cm^-1 counted as 60): 564.3 J/(mol K)
Rotational constants (GHz): 0.847, 0.188, 0.180

## OC[C@]12CCCC[C@H]1N[C@@H](OC(F)(F)F)OC2, C10H16F3NO3

Harmonic vibrations (cm^-1): 31, 57, 72, 110, 122, 164, 176, 182, 192, 218, 280, 312, 331, 358, 369, 385, 421, 433, 444, 471, 516, 536, 558, 601, 604, 631, 699, 711, 733, 800, 820, 851, 863, 879, 927, 938, 954, 966, 986, 1015, 1024, 1066, 1070, 1082, 1110, 1150, 1155, 1164, 1182, 1201, 1211, 1216, 1244, 1256, 1276, 1282, 1288, 1296, 1314, 1340, 1358, 1362, 1375, 1386, 1391, 1400, 1408, 1417, 1448, 1454, 1487, 1494, 1497, 1506, 1512, 1518, 1523, 3001, 3012, 3017, 3018, 3033, 3039, 3067, 3080, 3082, 3091, 3099, 3108, 3141, 3146, 3565, 3873
Zero-point energy: 170.9 kcal/mol
Entropy at 298.15 K (vibrations below 60 cm^-1 counted as 60): 515.8 J/(mol K)
Rotational constants (GHz): 0.772, 0.329, 0.283

## OC[C@]12CCCC[C@@H]1N[C@H](OC(F)(F)F)OC2, C10H16F3NO3

Harmonic vibrations (cm^-1): 29, 48, 64, 83, 146, 154, 185, 204, 220, 250, 273, 292, 316, 339, 357, 364, 423, 447, 466, 498, 511, 541, 571, 603, 630, 642, 695, 713, 746, 817, 845, 868, 873, 916, 931, 939, 981, 995, 1021, 1039, 1073, 1076, 1095, 1106, 1134, 1142, 1153, 1170, 1174, 1194, 1201, 1216, 1258, 1273, 1278, 1286, 1295, 1307, 1318, 1332, 1352, 1365, 1375, 1382, 1388, 1396, 1410, 1421, 1441, 1453, 1480, 1493, 1495, 1499, 1505, 1513, 1534, 2894, 2941, 2994, 3017, 3022, 3034, 3040, 3049, 3079, 3084, 3092, 3100, 3108, 3141, 3514, 3870
Zero-point energy: 171.0 kcal/mol
Entropy at 298.15 K (vibrations below 60 cm^-1 counted as 60): 515.9 J/(mol K)
Rotational constants (GHz): 1.008, 0.249, 0.225